**Calculated reaction enthalpies from bond strengths (isolated molecules, 298.15 K, bond dissociation enthalpies in kJ/mol, machine-learned potential, ±2 kJ/mol)**

CC(=O)OC1COC(C(C)(C)C)C1 + Cl -> CC(C)(C)C1CC(Cl)CO1 + CC(=O)O
Broken: C-O in CC(=O)OC1COC(C(C)(C)C)C1 371.6, Cl-H in Cl 431.1
Formed: C-Cl in CC(C)(C)C1CC(Cl)CO1 348.3, O-H in CC(=O)O 457.3
ΔH = 802.7 - 805.6 = -2.9 kJ/mol

C=C(C)Cc1cccc(CCO)c1 + CCl -> C + C=C(C)Cc1cccc(C(Cl)CO)c1
Broken: H-C in C=C(C)Cc1cccc(CCO)c1 375.9, C-Cl in CCl 349.7
Formed: H-C in C 438.0, C-Cl in C=C(C)Cc1cccc(C(Cl)CO)c1 313.3
ΔH = 725.6 - 751.3 = -25.7 kJ/mol